A relaxed molecule, calculated positions (Å). Atoms in the order of the SMILES, hydrogens last

C#Cc1ccnc(O)c1

atom x y z
C1 0.393 -3.336 0.300
C2 0.213 -2.145 0.224
C3 -0.009 -0.734 0.139
C4 -1.071 -0.136 0.832
C5 -1.240 1.228 0.715
N6 -0.446 2.016 -0.025
C7 0.549 1.434 -0.670
O8 1.350 2.218 -1.416
C9 0.824 0.065 -0.631
H10 0.553 -4.383 0.365
H11 -1.736 -0.730 1.439
H12 -2.047 1.728 1.234
H13 1.010 3.114 -1.321
H14 1.655 -0.342 -1.184